Bonds broken and formed (calculated, gas phase, 298.15 K, bond dissociation enthalpies in kcal/mol, machine-learned potential, ±0.5 kcal/mol):

N#CCCOC(=O)CCF + Br (hydrogen bromide) -> FCBr + CC(=O)OCCC#N; broken C-C in N#CCCOC(=O)CCF 87.7, Br-H in Br (hydrogen bromide) 87.2; formed C-Br in FCBr 69.8, C-H in CC(=O)OCCC#N 98.6; ΔH 174.9 - 168.4 = 6.5 kcal/mol